Vibrations, calculated (isolated molecules, harmonic):

CC(=O)C[Si](C)(C)C1CCCCCC1, C12H24OSi:

Harmonic vibrations (cm^-1): 27, 45, 67, 83, 97, 112, 138, 145, 152, 159, 172, 184, 188, 216, 262, 283, 293, 320, 364, 382, 405, 468, 506, 514, 560, 634, 685, 691, 709, 728, 757, 766, 799, 826, 833, 833, 857, 867, 880, 886, 911, 965, 980, 1018, 1018, 1039, 1054, 1066, 1126, 1130, 1140, 1146, 1160, 1219, 1236, 1239, 1264, 1280, 1288, 1295, 1314, 1316, 1342, 1374, 1377, 1385, 1391, 1395, 1404, 1406, 1450, 1457, 1462, 1468, 1470, 1473, 1484, 1487, 1488, 1492, 1495, 1500, 1511, 1752, 2987, 3002, 3003, 3011, 3014, 3021, 3026, 3028, 3031, 3042, 3044, 3047, 3051, 3056, 3065, 3071, 3074, 3109, 3110, 3112, 3113, 3115, 3121, 3161
Zero-point energy: 9.211 eV
Entropy at 298.15 K (vibrations below 60 cm^-1 counted as 60): 562.1 J/(mol K)
Rotational constants (GHz): 0.789, 0.417, 0.345

CC(C)C/C=C/c1cccc(C(F)(F)F)c1, C13H15F3:

Harmonic vibrations (cm^-1): 7, 12, 47, 48, 82, 108, 133, 198, 224, 232, 256, 272, 293, 322, 332, 372, 385, 417, 438, 456, 503, 535, 586, 628, 645, 670, 708, 765, 791, 824, 860, 891, 921, 931, 935, 940, 963, 979, 991, 1000, 1016, 1060, 1099, 1112, 1145, 1161, 1177, 1189, 1202, 1209, 1225, 1249, 1297, 1306, 1335, 1350, 1352, 1368, 1372, 1388, 1407, 1423, 1480, 1485, 1494, 1500, 1510, 1516, 1524, 1636, 1662, 1706, 3011, 3015, 3026, 3029, 3061, 3098, 3103, 3111, 3118, 3135, 3142, 3178, 3200, 3212, 3215
Zero-point energy: 6.838 eV
Entropy at 298.15 K (vibrations below 60 cm^-1 counted as 60): 532.3 J/(mol K)
Rotational constants (GHz): 0.945, 0.209, 0.185

CC(C)C/C=C\c1cccc(C(F)(F)F)c1, C13H15F3:

Harmonic vibrations (cm^-1): 7, 30, 39, 54, 95, 119, 144, 206, 222, 236, 255, 297, 326, 339, 367, 379, 415, 435, 447, 476, 492, 554, 585, 633, 666, 681, 717, 746, 765, 824, 848, 893, 896, 929, 935, 941, 971, 981, 1000, 1004, 1017, 1026, 1096, 1115, 1144, 1154, 1174, 1189, 1201, 1208, 1213, 1248, 1289, 1308, 1315, 1349, 1362, 1371, 1376, 1407, 1422, 1446, 1475, 1492, 1497, 1505, 1511, 1518, 1525, 1637, 1659, 1691, 3011, 3023, 3026, 3030, 3082, 3098, 3103, 3110, 3115, 3143, 3164, 3179, 3201, 3214, 3221
Zero-point energy: 6.857 eV
Entropy at 298.15 K (vibrations below 60 cm^-1 counted as 60): 523.8 J/(mol K)
Rotational constants (GHz): 0.685, 0.350, 0.251

CC/N=C/CO, C4H9NO:

Harmonic vibrations (cm^-1): 73, 128, 190, 230, 267, 414, 433, 466, 698, 812, 856, 923, 945, 1068, 1086, 1136, 1146, 1178, 1262, 1296, 1330, 1360, 1392, 1417, 1474, 1498, 1500, 1507, 1518, 1734, 2992, 3004, 3031, 3036, 3047, 3077, 3127, 3134, 3701
Zero-point energy: 3.564 eV
Entropy at 298.15 K (vibrations below 60 cm^-1 counted as 60): 347.3 J/(mol K)
Rotational constants (GHz): 9.486, 1.678, 1.548